# Bonds broken and formed (calculated, isolated molecules, 298.15 K, bond dissociation enthalpies in kJ/mol, from a machine-learned potential, ±3 kJ/mol)

C=CCC=CSC(C=C)OC(F)(F)F + chloromethane (CCl) → C=CCC=CSC(C)OC(F)(F)F + vinyl chloride (C=CCl)
Broken: C-C in C=CCC=CSC(C=C)OC(F)(F)F 402, C-Cl in chloromethane (CCl) 350
Formed: C-C in C=CCC=CSC(C)OC(F)(F)F 364, C-Cl in vinyl chloride (C=CCl) 396
ΔH = 752 - 760 = -8 kJ/mol